# Bond dissociation enthalpies, computed (isolated molecules, 298.15 K, from a machine-learned potential, ±0.6 kcal/mol)

## CCOc1cc(Cl)[nH]n1

bond: radicals formed, bond dissociation enthalpy (kcal/mol)
C-H: CCOc1[c]c(Cl)[nH]n1 + [H] (hydrogen atom), 122.9
C-O: CC[O] + Clc1c[c]n[nH]1, 108.2
C-H: [CH2]COc1cc(Cl)[nH]n1 + [H] (hydrogen atom), 102.7
C-Cl: CCOc1c[c][nH]n1 + [Cl] (chlorine atom), 100.6
C-H: C[CH]Oc1cc(Cl)[nH]n1 + [H] (hydrogen atom), 97.5
N-H: CCOC1=N[N]C(Cl)=C1 + [H] (hydrogen atom), 95.5
C-C: [CH3] (methyl radical) + [CH2]Oc1cc(Cl)[nH]n1, 90.0
C-O: [CH2]C (ethyl radical) + [O]c1cc(Cl)[nH]n1, 68.2

## CCOc1cc(F)n[nH]1

C-F: CCOc1c[c]n[nH]1 + [F] (fluorine atom), 129.4
C-H: CCOc1[c]c(F)n[nH]1 + [H] (hydrogen atom), 122.4
C-O: CC[O] + Fc1c[c][nH]n1, 108.4
C-H: [CH2]COc1cc(F)n[nH]1 + [H] (hydrogen atom), 103.1
C-H: C[CH]Oc1cc(F)n[nH]1 + [H] (hydrogen atom), 97.7
N-H: CCOC1=CC(F)=N[N]1 + [H] (hydrogen atom), 94.9
C-C: [CH3] (methyl radical) + [CH2]Oc1cc(F)n[nH]1, 90.8
C-O: [CH2]C (ethyl radical) + [O]c1cc(F)n[nH]1, 58.5

## CCOc1cc2c(C=O)c(C)oc2cc1NC(=O)c1ncco1

C-H: CCOc1cc2c(C=O)c(C)oc2cc1NC(=O)c1nc[c]o1 + [H] (hydrogen atom), 121.6
C-H: CCOc1cc2c(C=O)c(C)oc2cc1NC(=O)c1n[c]co1 + [H] (hydrogen atom), 119.2
C-N: CCOc1[c]cc2oc(C)c(C=O)c2c1 + [NH]C(=O)c1ncco1, 118.6
C-H: CCOc1cc2c(C=O)c(C)oc2[c]c1NC(=O)c1ncco1 + [H] (hydrogen atom), 116.0
C-H: CCOc1[c]c2c(C=O)c(C)oc2cc1NC(=O)c1ncco1 + [H] (hydrogen atom), 115.0
C-C: CCOc1cc2c(C=O)[c]oc2cc1NC(=O)c1ncco1 + [CH3] (methyl radical), 114.0
C-C: CCOc1cc2[c]c(C)oc2cc1NC(=O)c1ncco1 + [CH]=O (formyl radical), 108.6
C-C: CCOc1cc2c(C=O)c(C)oc2cc1N[C]=O + [c]1ncco1, 108.4
C-O: CC[O] + Cc1oc2cc(NC(=O)c3ncco3)[c]cc2c1C=O, 104.4
C-H: [CH2]COc1cc2c(C=O)c(C)oc2cc1NC(=O)c1ncco1 + [H] (hydrogen atom), 103.3
N-H: CCOc1cc2c(C=O)c(C)oc2cc1[N]C(=O)c1ncco1 + [H] (hydrogen atom), 103.1
C-H: C[CH]Oc1cc2c(C=O)c(C)oc2cc1NC(=O)c1ncco1 + [H] (hydrogen atom), 97.0
C-C: [CH3] (methyl radical) + [CH2]Oc1cc2c(C=O)c(C)oc2cc1NC(=O)c1ncco1, 90.1
C-H: CCOc1cc2c([C]=O)c(C)oc2cc1NC(=O)c1ncco1 + [H] (hydrogen atom), 89.8
C-N: CCOc1cc2c(C=O)c(C)oc2cc1[NH] + O=[C]c1ncco1, 87.6
C-H: [CH2]c1oc2cc(NC(=O)c3ncco3)c(OCC)cc2c1C=O + [H] (hydrogen atom), 84.8
C-O: [CH2]C (ethyl radical) + Cc1oc2cc(NC(=O)c3ncco3)c([O])cc2c1C=O, 61.9

## CCOc1cc2c(cc1OC(F)(F)F)CC(S)OC2

C-F: CCOc1cc2c(cc1O[C](F)F)CC(S)OC2 + [F] (fluorine atom), 127.8
C-H: CCOc1cc2c([c]c1OC(F)(F)F)CC(S)OC2 + [H] (hydrogen atom), 114.9
C-H: CCOc1[c]c2c(cc1OC(F)(F)F)CC(S)OC2 + [H] (hydrogen atom), 112.9
C-O: CCOc1[c]cc2c(c1)COC(S)C2 + [O]C(F)(F)F, 108.7
C-H: [CH2]COc1cc2c(cc1OC(F)(F)F)CC(S)OC2 + [H] (hydrogen atom), 103.0
C-O: CC[O] + FC(F)(F)Oc1[c]cc2c(c1)CC(S)OC2, 102.0
C-H: C[CH]Oc1cc2c(cc1OC(F)(F)F)CC(S)OC2 + [H] (hydrogen atom), 96.5
C-H: CCOc1cc2c(cc1OC(F)(F)F)C[C](S)OC2 + [H] (hydrogen atom), 94.6
C-C: [CH3] (methyl radical) + [CH2]Oc1cc2c(cc1OC(F)(F)F)CC(S)OC2, 89.6
S-H: CCOc1cc2c(cc1OC(F)(F)F)CC([S])OC2 + [H] (hydrogen atom), 87.8
C-H: CCOc1cc2c(cc1OC(F)(F)F)[CH]C(S)OC2 + [H] (hydrogen atom), 85.9
C-H: CCOc1cc2c(cc1OC(F)(F)F)CC(S)O[CH]2 + [H] (hydrogen atom), 82.6
C-O: CCOc1cc2c(cc1[O])CC(S)OC2 + F[C](F)F, 77.7
C-S: CCOc1cc2c(cc1OC(F)(F)F)C[CH]OC2 + [SH] (sulfanyl radical), 73.4
C-O: [CH2]C (ethyl radical) + [O]c1cc2c(cc1OC(F)(F)F)CC(S)OC2, 66.8

## CCOc1cc2cnccc2nc1CO

C-H: CCOc1cc2cnc[c]c2nc1CO + [H] (hydrogen atom), 115.2
C-H: CCOc1[c]c2cnccc2nc1CO + [H] (hydrogen atom), 113.5
O-H: CCOc1cc2cnccc2nc1C[O] + [H] (hydrogen atom), 109.4
C-H: CCOc1cc2cn[c]cc2nc1CO + [H] (hydrogen atom), 109.1
C-H: CCOc1cc2[c]nccc2nc1CO + [H] (hydrogen atom), 106.0
C-O: CC[O] + OCc1[c]cc2cnccc2n1, 104.0
C-H: [CH2]COc1cc2cnccc2nc1CO + [H] (hydrogen atom), 103.1
C-C: CCOc1[c]nc2ccncc2c1 + [CH2]O, 97.9
C-H: C[CH]Oc1cc2cnccc2nc1CO + [H] (hydrogen atom), 97.0
C-C: [CH3] (methyl radical) + [CH2]Oc1cc2cnccc2nc1CO, 90.2
C-O: [CH2]c1nc2ccncc2cc1OCC + [OH] (hydroxyl radical), 84.9
C-H: CCOc1cc2cnccc2nc1[CH]O + [H] (hydrogen atom), 78.3
C-O: [CH2]C (ethyl radical) + [O]c1cc2cnccc2nc1CO, 67.6